Heats of reaction, computed (gas phase, 298.15 K, ±0.03 eV)

reaction: ΔH (eV)
- C#Cc1nc(CN)co1 + C (methane) ⇌ C#Cc1nc(C)co1 + CN (methylamine): 0.173
- CCc1cc(C(=O)O)ccn1 + CO (methanol) ⇌ CCc1cc(C(=O)OC)ccn1 + O (water): -0.225
- CC(=O)NCB(O)O + ClCl (chlorine) ⇌ CC(=O)NC(Cl)B(O)O + Cl (hydrogen chloride): -1.181
- CCCNC(=O)NCS(C)(=O)=O + C (methane) ⇌ CCC (propane) + CNC(=O)NCS(C)(=O)=O: 0.203
- CC#CC(=O)C(=O)SC + [H][H] (hydrogen) ⇌ CC=CC(=O)C(=O)SC: -1.940
- CC(=O)CC(N)CN(C)C + C#N (hydrogen cyanide) ⇌ CN(C)CC(N)CC(C)(O)C#N: -0.439